# Isomers (computed, gas phase, 298.15 K, ±0.2 kcal/mol)

## C8H11NO2

isomer,relative enthalpy (kcal/mol)
C=C/C=C(/CC(C)=O)C(N)=O,1.4
C=C/C=C(\CC(C)=O)C(N)=O,0.0

## C14H18N2O

isomer,relative enthalpy (kcal/mol)
O=C(N[C@]12CCC[C@@H]1CCN2)c1ccccc1,11.1
O=C(N[C@]12CCC[C@H]1CCN2)c1ccccc1,0.0

## C8H13NO4

isomer,relative enthalpy (kcal/mol)
COC(=O)[C@H]1CCC[C@@H](ON=O)C1,0.3
COC(=O)[C@H]1CCC[C@H](ON=O)C1,0.0

## C14H22BrNOSSi

isomer,relative enthalpy (kcal/mol)
C[Si@](CBr)(CCCCc1ccccc1)[C@@]1(NO)CS1,0.8
C[Si@](CBr)(CCCCc1ccccc1)[C@]1(NO)CS1,0.0